Conformers of CC[C@@H](N)O[C@@H](Cl)[C@](C)(OC)c1c(C)ccnc1NC(C)=O (calculated, isolated molecules, atoms numbered as in the SMILES, hydrogens last, ±0.1 kcal/mol)

conformer: shape | energy above the lowest (kcal/mol)
1: C1-C2-C3-N4 -54°; C2-C3-N4-H29 -179°; C2-C3-O5-C6 124°; C3-O5-C6-Cl7 69°; O5-C6-C8-C9 -66°; hydrogen bond N19-H···O5 2.00 Å | 0.00
2: C1-C2-C3-N4 179°; C2-C3-N4-H29 178°; C2-C3-O5-C6 160°; C3-O5-C6-Cl7 87°; O5-C6-C8-C9 73°; hydrogen bond N19-H···O10 1.81 Å | 4.61
3: C1-C2-C3-N4 -61°; C2-C3-N4-H29 -180°; C2-C3-O5-C6 132°; C3-O5-C6-Cl7 71°; O5-C6-C8-C9 72°; hydrogen bond N19-H···O10 1.83 Å | 4.80
4: C1-C2-C3-N4 180°; C2-C3-N4-H29 47°; C2-C3-O5-C6 -178°; C3-O5-C6-Cl7 112°; O5-C6-C8-C9 -60° | 5.79
5: C1-C2-C3-N4 62°; C2-C3-N4-H29 180°; C2-C3-O5-C6 133°; C3-O5-C6-Cl7 72°; O5-C6-C8-C9 54° | 6.45